Proton affinities of CC(=O)Oc1c[nH]c(C=O)n1, computed (isolated molecules, 298.15 K, from a machine-learned potential, ±2 kJ/mol):

| ion formed | atom | proton affinity (kJ/mol) |
| --- | --- | --- |
| CC(=O)Oc1c[nH]c(C=O)[nH+]1 | N | 905 |
| CC(=[OH+])Oc1c[nH]c(C=O)n1 | O | 862 |
| CC(=O)Oc1c[nH]c(C=[OH+])n1 | O | 849 |